Calculated positions (Å) and forces (kcal/mol/Å, ±0.2), a distorted molecule. Atoms in the order of the SMILES, hydrogens last

# C[S@@](=O)[C@@H]1C=C1C(=O)O

Energy above the relaxed shape: 11.1 kcal/mol

atom	x (Å)	y (Å)	z (Å)	Fx (kcal/mol/Å)	Fy (kcal/mol/Å)	Fz (kcal/mol/Å)
C1	0.571	-0.578	-2.115	-22.1	8.3	-54.9
S2	0.374	-1.434	-0.664	15.6	-12.1	56.3
O3	1.572	-1.001	0.187	-20.4	-7.3	-11.0
C4	-1.029	-0.492	0.046	-25.2	-61.0	-4.0
C5	-1.151	0.940	-0.112	-54.9	93.2	-132.7
C6	-0.643	0.574	0.955	53.5	-1.8	110.3
C7	-0.014	0.909	2.274	-34.9	15.5	18.4
O8	-0.567	1.661	3.061	17.8	-19.2	-26.0
O9	1.095	0.267	2.532	10.4	1.5	9.0
H10	0.687	0.477	-1.939	0.1	10.5	2.4
H11	-0.319	-0.790	-2.761	14.3	7.2	11.6
H12	1.433	-0.959	-2.635	9.5	-3.1	-1.6
H13	-1.908	-1.156	0.269	21.3	14.2	-6.8
H14	-1.439	1.774	-0.862	13.0	-40.0	38.4
H15	1.374	-0.247	1.750	1.9	-5.9	-9.4